Computed electron affinities of radicals (isolated molecules, 298.15 K, machine-learned potential, ±0.02 eV)

radical: anion, electron affinity (eV)
- COCCN(C=O)CC[NH]: COCCN(C=O)CC[NH-], 1.306
- [CH2]C(=O)NCN(C=O)CCOC: [CH2-]C(=O)NCN(C=O)CCOC, 1.902
- COC(=O)[CH]N(C=O)CC(C)(C)C: COC(=O)[CH-]N(C=O)CC(C)(C)C, 1.940
- COC(=O)[CH]N(C=O)Cc1ccc(N)cc1: COC(=O)[CH-]N(C=O)Cc1ccc(N)cc1, 2.017
- COC(=O)CN(C=O)Cc1ccc([NH])cc1: COC(=O)CN(C=O)Cc1ccc([NH-])cc1, 2.095
- COC(=O)CN(C=O)C[CH]C(=O)O: COC(=O)CN(C=O)C[CH-]C(=O)O, 2.553
- COC(=O)[CH]N(C=O)CCC(=O)O: COC(=O)[CH-]N(C=O)CCC(=O)O, 2.596
- COCCN(C=O)C[N]C(C)=O: COCCN(C=O)C[N-]C(C)=O, 3.253
- COC(=O)CN(C=O)CCC([O])=O: COC(=O)CN(C=O)CCC(=O)[O-], 3.938